Bonds broken and formed, computed (gas phase, 298.15 K, bond dissociation enthalpies in kJ/mol, ±2 kJ/mol):

Brc1ccccc1 + Cl -> Clc1cccc(Br)c1 + [H][H]: ΔH 64.6 kJ/mol
  broken: C-H in Brc1ccccc1 471.9, Cl-H in Cl 431.1
  formed: C-Cl in Clc1cccc(Br)c1 403.0, H-H in [H][H] 435.4

CC(=O)c1ccccc1 + CCl -> C + CC(=O)c1cccc(Cl)c1: ΔH -20.6 kJ/mol
  broken: H-C in CC(=O)c1ccccc1 471.6, C-Cl in CCl 349.7
  formed: H-C in C 438.0, C-Cl in CC(=O)c1cccc(Cl)c1 403.9

CC(C)(C)c1ccccc1 + BrBr -> CC(C)(C)Br + Brc1ccccc1: ΔH -37.8 kJ/mol
  broken: C-C in CC(C)(C)c1ccccc1 410.3, Br-Br in BrBr 192.5
  formed: C-Br in CC(C)(C)Br 297.3, C-Br in Brc1ccccc1 343.3

COCc1ccccc1 + OO -> COCc1ccccc1O + O: ΔH -297.8 kJ/mol
  broken: C-H in COCc1ccccc1 471.2, O-O in OO 209.5
  formed: C-O in COCc1ccccc1O 482.1, H-O in O 496.4